# Electron affinities of radicals, calculated (isolated molecules, 298.15 K, ±0.6 kcal/mol)

radical: anion | electron affinity (kcal/mol)
- [O]C(=O)c1cccc(S(=O)(=O)NCO)c1: O=C([O-])c1cccc(S(=O)(=O)NCO)c1 | 94.3
- O=C(O)c1cccc(S(=O)(=O)[N]CO)c1: O=C(O)c1cccc(S(=O)(=O)[N-]CO)c1 | 86.7